**Calculated enthalpies of isomers (gas phase, 298.15 K)**

C10H12OS (±0.5 kcal/mol)

isomer: ΔH relative to the lowest isomer listed (kcal/mol)
- CC#C\C=C/C=C/C=C/[S@@](C)=O: 74.5
- S[C@@H]1CO[C@@H](c2ccccc2)C1: 0.2
- COC(=S)CCc1ccccc1: 0.0

C5H11BrO2S (±0.4 kcal/mol)

- CC[C@@H](Br)CS(C)(=O)=O: 2.5
- C[C@@H](Br)CCS(C)(=O)=O: 0.0

C8H8BrNO (±0.2 kcal/mol)

- Cc1cc(Br)ccc1/C=N\O: 2.4
- Cc1cc(Br)ccc1/C=N/O: 0.0